Isomers (calculated, isolated molecules, 298.15 K):

**C12H22BrNO2 (±1.1 kJ/mol)**

isomer: enthalpy above the lowest of these (kJ/mol)
COC(=O)[C@@H]1CCCC[C@H](C(C)C)[C@@H](Br)N1: 0.0
COC(=O)[C@@H]1CCCC[C@@H](C(C)C)[C@H](Br)N1: 6.7
COC(=O)[C@@H]1CCCC[C@H](C(C)C)[C@H](Br)N1: 10.3
COC(=O)[C@@H]1CCCC[C@@H](C(C)C)[C@@H](Br)N1: 15.5

**C10H10O3 (±2 kJ/mol)**

CC(=O)CC(=O)Oc1ccccc1: 0.0
O=C(O)/C=C/c1cccc(CO)c1: 6.9
C=CCOC(=O)c1cccc(O)c1: 44.0
O=C(O)Cc1cccc([C@@H]2CO2)c1: 66.7

**C13H12OS (±3 kJ/mol)**

CSc1cccc2ccc(C(C)=O)cc12: 0.0
CC(=O)c1ccc(Cc2ccccc2)s1: 31.5
CC(=O)Cc1cccc(-c2cccs2)c1: 32.2
Cc1ccc(CC(=O)c2cccs2)cc1: 34.8
Sc1cccc(COc2ccccc2)c1: 72.0
C[S@@](=O)c1cccc(-c2ccccc2)c1: 91.5
O[C@@H](/C=C/c1ccccc1)c1cccs1: 110.9
C(=C/c1cccs1)/OCc1ccccc1: 138.7
Sc1cc(-c2ccccc2)c(C2CC2)o1: 161.7
c1ccc(O[C@@H]2C[C@H]2c2cccs2)cc1: 169.2
c1ccc(Oc2ccc(C3CC3)s2)cc1: 187.2
c1ccc(OCc2scc3c2CC3)cc1: 227.9